Electron affinities of radicals, computed (isolated molecules, 298.15 K, ±0.5 kcal/mol)

radical: anion, electron affinity (kcal/mol)
- [CH2]C(=O)CCC(=O)OC(C)CF: [CH2-]C(=O)CCC(=O)OC(C)CF, 49.1
- [CH2]S(=O)(=O)c1ccc(N)cc1: [CH2-]S(=O)(=O)c1ccc(N)cc1, 50.3
- CC(=O)[CH]CC(=O)OC(C)CF: CC(=O)[CH-]CC(=O)OC(C)CF, 50.4
- CC(=O)C[CH]C(=O)OC(C)CF: CC(=O)C[CH-]C(=O)OC(C)CF, 51.3
- [CH2]S(=O)(=O)c1cccc2ccc(C(C)(C)C)cc12: [CH2-]S(=O)(=O)c1cccc2ccc(C(C)(C)C)cc12, 56.1
- CS(=O)(=O)c1ccc([NH])cc1: CS(=O)(=O)c1ccc([NH-])cc1, 59.5
- [CH2]C(=O)c1c(N)nn(B(O)O)c1C=O: [CH2-]C(=O)c1c(N)nn(B(O)O)c1C=O, 67.0
- CC(=O)c1c([NH])nn(B(O)O)c1C=O: CC(=O)c1c([NH-])nn(B(O)O)c1C=O, 67.3
- CC(=O)c1c(N)nn(B([O])O)c1C=O: CC(=O)c1c(N)nn(B([O-])O)c1C=O, 102.1